## Geometry and vibrations (computed, gas phase, Å, at the energy minimum)

### O=C(C1CCCCC1)[C@H]1C[C@@H]2c3cscc3CS[C@@H]2S1, C16H20OS3

40
O=C(C1CCCCC1)[C@H]1C[C@@H]2c3cscc3CS[C@@H]2S1
S 2.8430 2.4999 -1.8427
C -2.1404 -0.0210 0.5062
H -5.3239 0.3779 -0.7819
H 4.8789 2.8287 -0.6680
H -3.8271 0.3425 2.6905
C 0.4237 0.1281 0.6751
O -0.6716 -1.1982 -0.9722
H 2.4793 -0.2594 1.0795
H 1.6213 -1.6639 0.4321
H -5.9253 -0.2917 1.5488
H 1.6971 -0.8729 -1.7631
C 1.6408 1.2358 -1.3873
H -4.1738 -1.3544 2.9784
H -2.9196 0.7296 -1.3537
S 0.6818 1.8179 0.0548
C 4.5876 0.7076 -0.8815
H 6.7758 0.9123 -0.8514
H -3.2536 -0.9655 -1.0559
S 6.0181 -1.3243 -1.4706
C 2.1844 -0.1969 -1.0643
H 0.2348 0.2034 1.7466
C -3.8976 -0.6357 2.2058
H -5.0969 -1.5853 0.6987
C 5.8907 0.3154 -0.9967
C 4.3166 -1.5003 -1.5286
C 3.6715 -0.3449 -1.1875
C -4.5689 0.3786 0.0052
C -0.7915 -0.4394 -0.0315
H -2.0368 0.9752 0.9488
H 0.9712 1.1757 -2.2422
C -3.2085 0.0163 -0.5802
C -4.9662 -0.5838 1.1194
H -2.5809 -2.0082 1.1932
C 1.7278 -0.5816 0.3576
C 4.0895 2.0840 -0.5953
H 3.8761 -2.4441 -1.8059
H 3.6208 2.1666 0.3873
H -1.7787 -1.0176 2.4061
H -4.5312 1.3962 0.4059
C -2.5381 -1.0024 1.6206

Vibrational wavenumbers, cm⁻¹: 19, 22, 36, 50, 84, 102, 117, 152, 159, 215, 229, 242, 274, 290, 304, 314, 340, 362, 374, 393, 433, 440, 493, 510, 520, 570, 590, 623, 669, 690, 707, 714, 730, 765, 776, 797, 802, 806, 807, 841, 850, 868, 874, 886, 902, 909, 911, 922, 942, 992, 1013, 1036, 1052, 1062, 1078, 1094, 1118, 1126, 1140, 1151, 1161, 1175, 1193, 1196, 1212, 1215, 1225, 1251, 1266, 1276, 1290, 1301, 1302, 1317, 1332, 1340, 1350, 1366, 1374, 1376, 1389, 1391, 1418, 1440, 1464, 1477, 1487, 1491, 1493, 1495, 1498, 1511, 1597, 1752, 3018, 3019, 3021, 3024, 3025, 3042, 3042, 3051, 3067, 3077, 3077, 3080, 3082, 3088, 3091, 3100, 3113, 3123, 3238, 3242
Zero-point energy: 9.009 eV
Entropy at 298.15 K (vibrations below 60 cm^-1 counted as 60): 577.7 J/(mol K)
Rotational constants (GHz): 0.692, 0.123, 0.113

### C(=N/c1nnsn1)/c1cccc2c1CCN2, C10H9N5S

25
C(=N/c1nnsn1)/c1cccc2c1CCN2
C -1.3760 -0.7643 1.7670
C 0.5673 -1.6419 0.7682
C -0.4923 -1.4707 2.8060
N -1.6037 2.1522 -1.3207
S 1.2834 3.7040 -3.0379
H -2.2571 -1.3698 1.5389
N 0.5739 3.0241 -0.8358
H -1.0618 -2.0801 3.5025
C 0.4781 -0.1497 -1.5678
C -0.4032 2.6969 -1.7539
H 0.4414 0.4056 -2.4939
N 1.5780 3.5935 -1.4110
C -0.5077 0.0477 -0.5879
H -1.7111 0.2115 2.1107
C 1.5477 -1.8408 -0.1936
H 2.3369 -2.5651 -0.0471
C -1.6131 1.0070 -0.7543
C -0.4579 -0.7146 0.5708
H 0.0793 -0.7261 3.3689
N -0.1823 3.0186 -3.0114
H 2.2308 -1.2339 -2.1308
C 1.4829 -1.0855 -1.3649
H -2.5721 0.7016 -0.3418
N 0.3959 -2.3068 1.9843
H 1.2426 -2.6135 2.4355

Vibrational wavenumbers, cm⁻¹: 20, 53, 60, 115, 133, 166, 202, 262, 280, 305, 408, 464, 474, 524, 535, 553, 564, 588, 616, 640, 666, 702, 744, 765, 800, 830, 831, 861, 872, 897, 900, 957, 966, 984, 1006, 1031, 1061, 1083, 1090, 1178, 1180, 1193, 1204, 1232, 1283, 1294, 1320, 1322, 1334, 1364, 1412, 1451, 1485, 1487, 1505, 1523, 1530, 1643, 1651, 1700, 3009, 3034, 3113, 3118, 3121, 3185, 3196, 3208, 3596
Zero-point energy: 5.076 eV
Entropy at 298.15 K (vibrations below 60 cm^-1 counted as 60): 472.4 J/(mol K)
Rotational constants (GHz): 1.149, 0.282, 0.257

### C(=N\c1nnsn1)/c1cccc2c1CCN2, C10H9N5S

25
C(=N\c1nnsn1)/c1cccc2c1CCN2
C -0.4687 -0.5892 -0.5451
H 0.3984 0.2386 3.4045
H -1.2782 -3.8938 -0.5436
N -0.2761 3.9980 -1.7082
C 1.2238 -0.0308 2.7379
N 1.2468 -1.4809 2.4934
N -0.8223 3.5709 -4.0553
C -1.0260 -1.8101 -0.9604
C -0.6705 0.5713 -1.3998
H 1.0723 -2.0625 3.2965
S -0.5787 4.8595 -3.0367
C -0.1053 -2.9338 0.9718
N -0.1510 1.7177 -1.1428
H 0.0468 -3.8355 1.5492
H 2.1577 0.2993 3.1855
H -1.2867 0.4162 -2.2871
C -0.8448 -2.9622 -0.2092
C -0.3808 2.7288 -2.0614
H 1.9250 0.7696 0.8301
C 0.2525 -0.5498 0.6462
H 0.4256 1.4982 1.3700
C 0.4353 -1.7211 1.3845
C 0.9829 0.5673 1.3442
N -0.6824 2.4791 -3.3848
H -1.5956 -1.8447 -1.8793

Vibrational wavenumbers, cm⁻¹: 25, 53, 66, 104, 157, 173, 187, 262, 277, 281, 349, 410, 504, 518, 535, 552, 564, 584, 604, 616, 682, 708, 752, 757, 786, 803, 840, 868, 882, 891, 893, 962, 979, 1014, 1029, 1056, 1071, 1082, 1094, 1177, 1191, 1197, 1209, 1234, 1261, 1285, 1323, 1330, 1349, 1364, 1391, 1451, 1476, 1491, 1500, 1528, 1531, 1636, 1649, 1667, 3006, 3048, 3079, 3114, 3141, 3180, 3188, 3205, 3600
Zero-point energy: 5.069 eV
Entropy at 298.15 K (vibrations below 60 cm^-1 counted as 60): 475.5 J/(mol K)
Rotational constants (GHz): 1.255, 0.222, 0.190

### C#CCC/C(O)=C/COC, C8H12O2

22
C#CCC/C(O)=C/COC
H 2.5100 0.3106 1.0938
H -2.5785 -0.1211 -1.5368
H -1.6275 -2.2693 -1.5695
H 1.3628 2.5055 0.9416
C 0.2232 1.1031 -0.1534
H 0.0326 -2.4397 -2.1828
C 1.7144 0.5680 1.7925
C 1.0032 -0.6472 2.1846
O -0.7210 -0.5683 -2.3214
H 0.7874 0.3855 -1.8102
H -1.7350 1.1597 -2.4110
C -1.6052 0.3554 -1.6853
H -1.7735 1.0608 0.4247
C -1.0765 0.8735 -0.3785
H -0.0300 1.8524 1.8118
H 2.1824 1.0077 2.6732
C 0.3890 -1.6350 2.5021
O 1.1986 0.8662 -1.0725
C -0.6418 -1.8004 -1.6209
C 0.7850 1.6000 1.1363
H -0.2586 -1.6589 -0.6081
H -0.1409 -2.5086 2.7899

Vibrational wavenumbers, cm⁻¹: 42, 54, 90, 112, 162, 171, 221, 256, 312, 331, 350, 402, 472, 522, 640, 646, 653, 692, 730, 771, 840, 850, 911, 943, 1002, 1016, 1044, 1082, 1128, 1185, 1192, 1199, 1225, 1250, 1318, 1350, 1369, 1380, 1389, 1446, 1478, 1481, 1486, 1498, 1504, 1522, 1736, 2173, 3013, 3020, 3051, 3060, 3074, 3083, 3102, 3120, 3145, 3204, 3463, 3609
Zero-point energy: 5.057 eV
Entropy at 298.15 K (vibrations below 60 cm^-1 counted as 60): 437.0 J/(mol K)
Rotational constants (GHz): 1.884, 0.909, 0.748

### C#CCC/C(O)=C\COC, C8H12O2

22
C#CCC/C(O)=C\COC
H -0.9574 2.7205 2.8320
C 0.6944 1.3173 2.1681
C 1.4263 -0.1921 0.3309
H -1.7131 -1.6989 0.0614
H -2.3704 0.7048 -0.1408
H 2.6869 0.9609 1.6498
H 2.2939 -0.7604 -0.0065
H 1.2449 0.6033 -0.3868
O -1.9007 0.1786 -2.0145
C 1.7458 0.4134 1.7068
C -0.9821 -0.9027 -0.0454
H -0.1341 -2.8635 1.0725
H -1.2204 -0.1392 -3.8857
H 1.8812 -0.3891 2.4318
C 0.2635 -1.1268 0.3841
O 0.6384 -2.2986 0.9892
H -0.2437 -0.9195 -2.6221
H -0.1353 0.8378 -2.8727
C -1.4831 0.3594 -0.6691
C -0.1870 2.0631 2.5139
C -0.8122 -0.0237 -2.8857
H -0.7357 1.1554 -0.6112

Vibrational wavenumbers, cm⁻¹: 34, 40, 72, 101, 146, 163, 229, 241, 294, 335, 381, 420, 439, 490, 498, 558, 643, 648, 654, 780, 837, 848, 939, 954, 1003, 1011, 1056, 1106, 1157, 1171, 1185, 1214, 1232, 1247, 1276, 1321, 1351, 1363, 1392, 1448, 1475, 1483, 1488, 1497, 1510, 1519, 1738, 2176, 2990, 3032, 3052, 3056, 3066, 3096, 3100, 3134, 3136, 3137, 3463, 3826
Zero-point energy: 5.037 eV
Entropy at 298.15 K (vibrations below 60 cm^-1 counted as 60): 444.9 J/(mol K)
Rotational constants (GHz): 1.678, 0.847, 0.686

### CCC(=O)OCC1CC1, C7H12O2

21
CCC(=O)OCC1CC1
H -2.9675 -1.7826 -0.4912
C 1.5101 2.8631 -0.0084
H -1.2651 -1.9503 1.3704
H -0.4426 2.0265 -0.6578
H -0.4869 2.8710 0.9601
O -0.6785 -0.4738 -1.2548
H 1.4440 1.4950 1.7270
H -2.0387 -2.9327 -1.4357
C -1.0325 -2.2406 0.3446
C -0.3022 -1.0858 -0.2875
H -0.3314 -3.0721 0.4213
C 0.1039 2.3785 0.2034
H 1.8981 2.8462 -1.0163
H 2.6468 0.0107 0.0805
H 1.4401 0.4319 -1.1572
C -2.2838 -2.6252 -0.4217
H -2.7954 -3.4471 0.0752
H 1.8678 3.6767 0.6025
O 0.8398 -0.8274 0.3742
C 1.6117 0.2978 -0.0907
C 1.2626 1.5403 0.6621

Vibrational wavenumbers, cm⁻¹: 37, 57, 83, 88, 207, 216, 252, 322, 356, 398, 539, 587, 661, 783, 811, 814, 851, 861, 936, 951, 997, 1036, 1044, 1059, 1086, 1116, 1119, 1138, 1204, 1208, 1225, 1237, 1290, 1319, 1375, 1404, 1426, 1445, 1472, 1478, 1498, 1503, 1511, 1522, 1792, 3057, 3057, 3075, 3096, 3131, 3134, 3141, 3147, 3154, 3173, 3235, 3251
Zero-point energy: 4.957 eV
Entropy at 298.15 K (vibrations below 60 cm^-1 counted as 60): 413.6 J/(mol K)
Rotational constants (GHz): 4.076, 0.819, 0.760